Calculated electron affinities of radicals (isolated molecules, 298.15 K, machine-learned potential, ±2 kJ/mol)

| radical | anion | electron affinity (kJ/mol) |
| --- | --- | --- |
| CCc1cc([N]C(C)=O)cc(C(=O)OC)c1 | CCc1cc([N-]C(C)=O)cc(C(=O)OC)c1 | 278 |
| [CH2]C(=O)Nc1cc(CC)cc(C(=O)OC)c1 | [CH2-]C(=O)Nc1cc(CC)cc(C(=O)OC)c1 | 197 |
| CC[N]S(=O)(=O)CC(C)=O | CC[N-]S(=O)(=O)CC(C)=O | 316 |
| CCNS(=O)(=O)[CH]C(C)=O | CCNS(=O)(=O)[CH-]C(C)=O | 306 |
| [CH2]C(=O)CS(=O)(=O)NCC | [CH2-]C(=O)CS(=O)(=O)NCC | 269 |